A distorted molecule: calculated positions (Å) and forces (eV/Å, ±0.009); atoms in the order of the SMILES, hydrogens last

CC(=O)CCOCF:

Energy above the relaxed shape: 9.149 eV

atom x y z Fx Fy Fz
C1 2.124 -0.063 0.572 -4.110 -3.696 -4.638
C2 0.726 0.655 0.636 4.708 -16.158 1.912
O3 0.610 1.719 0.398 -2.758 10.764 -1.935
C4 -0.322 -0.678 1.079 -1.560 17.727 6.821
C5 -1.597 0.099 0.708 10.655 -1.138 -9.179
O6 -1.850 -0.580 -0.872 0.780 3.513 2.035
C7 -1.184 0.212 -1.843 -0.686 -7.966 0.280
F8 0.123 -0.346 -1.978 0.486 -0.233 -0.198
H9 2.464 -0.661 1.290 0.479 -2.177 3.739
H10 2.432 -0.894 -0.409 -2.053 2.279 2.300
H11 2.807 0.550 0.358 5.371 5.418 -1.281
H12 -0.246 -0.300 2.260 0.097 -2.377 -2.469
H13 -0.157 -1.467 0.673 2.264 -9.465 -4.163
H14 -2.127 -0.480 1.019 -13.105 -9.328 6.983
H15 -1.487 1.041 0.603 -0.252 6.286 -0.052
H16 -0.874 1.108 -1.577 -0.245 4.856 0.700
H17 -1.690 -0.218 -2.700 -0.069 1.692 -0.854